Bonds broken and formed, calculated (gas phase, 298.15 K, bond dissociation enthalpies in kJ/mol, machine-learned potential, ±3 kJ/mol):

CSc1c[nH]c(-c2ccccc2)n1 + chloromethane (CCl) → methane (C) + CSc1c[nH]c(-c2ccc(Cl)cc2)n1; broken H-C in CSc1c[nH]c(-c2ccccc2)n1 473.0, C-Cl in chloromethane (CCl) 349.7; formed H-C in methane (C) 438.0, C-Cl in CSc1c[nH]c(-c2ccc(Cl)cc2)n1 406.2; ΔH 822.7 - 844.2 = -21.5 kJ/mol

CC(=O)Oc1ccc(S(C)(=O)=O)nc1 + methane (C) → acetone (CC(C)=O) + CS(=O)(=O)c1ccc(O)cn1; broken C-O in CC(=O)Oc1ccc(S(C)(=O)=O)nc1 328.3, C-H in methane (C) 438.0; formed C-C in acetone (CC(C)=O) 352.2, O-H in CS(=O)(=O)c1ccc(O)cn1 379.4; ΔH 766.3 - 731.6 = 34.7 kJ/mol